Calculated positions (Å) and forces (eV/Å, ±0.009), one bond to hydrogen stretched or pressed. Atoms in the order of the SMILES, hydrogens last

molecule,bond,relaxed length (Å),length (Å),"force on H, away from its neighbour (eV/Å)",energy above the relaxed shape (eV)
FC(F)C=C=CCc1ccc(Cl)cc1,C13–H22,1.08,1.30,-4.24,0.56

FC(F)C=C=CCc1ccc(Cl)cc1

Positions:
F1 1.87 -2.65 3.79
C2 1.72 -2.41 2.46
F3 2.19 -3.52 1.82
C4 2.50 -1.21 2.06
C5 1.93 -0.19 1.48
C6 1.33 0.80 0.87
C7 1.17 0.90 -0.62
C8 -0.29 0.84 -1.02
C9 -0.99 1.99 -1.36
C10 -2.34 1.93 -1.70
C11 -2.98 0.70 -1.70
Cl12 -4.66 0.62 -2.13
C13 -2.30 -0.46 -1.37
C14 -0.96 -0.39 -1.03
H15 0.65 -2.32 2.24
H16 3.56 -1.22 2.29
H17 0.90 1.59 1.47
H18 1.72 0.09 -1.10
H19 1.60 1.84 -0.97
H20 -0.48 2.94 -1.36
H21 -2.88 2.83 -1.96
H22 -2.92 -1.60 -1.39
H23 -0.42 -1.29 -0.78

Forces:
F1 -0.01 0.00 -0.01
C2 0.00 0.00 0.01
F3 0.00 0.00 -0.01
C4 0.04 -0.03 0.02
C5 -0.03 0.05 -0.03
C6 0.00 -0.02 0.02
C7 0.02 -0.01 -0.01
C8 -0.03 0.07 -0.03
C9 -0.02 0.02 0.01
C10 0.09 0.00 0.01
C11 -0.21 -0.20 -0.02
Cl12 0.00 0.02 0.00
C13 -1.74 -3.36 -0.03
C14 -0.10 -0.26 0.01
H15 0.01 0.00 0.00
H16 -0.03 0.00 -0.01
H17 0.01 0.00 0.00
H18 -0.01 0.01 0.01
H19 -0.01 -0.01 0.00
H20 0.00 -0.01 0.00
H21 -0.01 0.00 0.00
H22 2.01 3.73 0.05
H23 0.01 0.02 0.00